Bonds broken and formed, calculated (isolated molecules, 298.15 K, bond dissociation enthalpies in kcal/mol, from a machine-learned potential, ±0.7 kcal/mol):

CC(C)c1nc2ccc(-c3ccccc3)cc2[nH]1 + S → Sc1nc2ccc(-c3ccccc3)cc2[nH]1 + CCC; broken C-C in CC(C)c1nc2ccc(-c3ccccc3)cc2[nH]1 107.5, S-H in S 90.9; formed C-S in Sc1nc2ccc(-c3ccccc3)cc2[nH]1 91.8, C-H in CCC 98.4; ΔH 198.4 - 190.2 = 8.2 kcal/mol